Effects of one substituent, computed (isolated molecules, 298.15 K, from a machine-learned potential, ±0.6 kcal/mol):

Bond dissociation enthalpy

| substituent | molecule | product | bond dissociation enthalpy (kcal/mol) |
| --- | --- | --- | --- |
| propargyl | C#CCCOP(=O)(O)OP(=O)(O)O | C#CCCOP([O])(=O)O + O=[P](O)O | 122.1 |
| fluoromethyl | O=P(O)(O)OP(=O)(O)OCCF | O=[P](O)O + [O]P(=O)(O)OCCF | 122.5 |
| 4-fluorophenyl | O=P(O)(O)OP(=O)(O)OCc1ccc(F)cc1 | O=[P](O)O + [O]P(=O)(O)OCc1ccc(F)cc1 | 123.7 |
| difluoromethyl | O=P(O)(O)OP(=O)(O)OCC(F)F | O=[P](O)O + [O]P(=O)(O)OCC(F)F | 123.8 |
| ethynyl | C#CCOP(=O)(O)OP(=O)(O)O | C#CCOP([O])(=O)O + O=[P](O)O | 124.2 |
| methoxycarbonyl | COC(=O)COP(=O)(O)OP(=O)(O)O | COC(=O)COP([O])(=O)O + O=[P](O)O | 124.8 |
| carboxy | O=C(O)COP(=O)(O)OP(=O)(O)O | [O]P(=O)(O)OCC(=O)O + O=[P](O)O | 124.8 |
| 2-furyl | O=P(O)(O)OP(=O)(O)OCc1ccco1 | O=[P](O)O + [O]P(=O)(O)OCc1ccco1 | 125.1 |

| substituent | molecule | product | bond dissociation enthalpy (kcal/mol) |
| --- | --- | --- | --- |
| ethynyl | C#CC(N)C(=O)NCNC(C)=O | C#C[C](N)C(=O)NCNC(C)=O + [H] | 71.1 |
| methoxycarbonyl | COC(=O)C(N)C(=O)NCNC(C)=O | COC(=O)[C](N)C(=O)NCNC(C)=O + [H] | 71.3 |
| amino | CC(=O)NCNC(=O)C(N)N | CC(=O)NCNC(=O)[C](N)N + [H] | 80.3 |
| mercapto | CC(=O)NCNC(=O)C(N)S | CC(=O)NCNC(=O)[C](N)S + [H] | 81.5 |
| acetamido | CC(=O)NCNC(=O)C(N)NC(C)=O | CC(=O)NCNC(=O)[C](N)NC(C)=O + [H] | 84.5 |
| cyclopropyl | CC(=O)NCNC(=O)C(N)C1CC1 | CC(=O)NCNC(=O)[C](N)C1CC1 + [H] | 84.8 |
| ethyl | CCC(N)C(=O)NCNC(C)=O | CC[C](N)C(=O)NCNC(C)=O + [H] | 85.1 |
| bromo | CC(=O)NCNC(=O)C(N)Br | CC(=O)NCNC(=O)[C](N)Br + [H] | 85.5 |

Hydrogenation of the C=O bond with [H][H]

| substituent | molecule | product | reaction enthalpy (kcal/mol) |
| --- | --- | --- | --- |
| ethynyl | C#CC1C=CC=CC1=O | C#CC1C=CC=CC1O | -12.9 |
| acetamido | CC(=O)NC1C=CC=CC1=O | CC(=O)NC1C=CC=CC1O | -12.4 |
| phenyl | O=C1C=CC=CC1c1ccccc1 | OC1C=CC=CC1c1ccccc1 | -11.1 |
| 4-methylphenyl | Cc1ccc(C2C=CC=CC2=O)cc1 | Cc1ccc(C2C=CC=CC2O)cc1 | -11.0 |
| propargyl | C#CCC1C=CC=CC1=O | C#CCC1C=CC=CC1O | -10.5 |
| tert-butyl | CC(C)(C)C1C=CC=CC1=O | CC(C)(C)C1C=CC=CC1O | -9.4 |
| dimethylphosphino | CP(C)C1C=CC=CC1=O | CP(C)C1C=CC=CC1O | -7.5 |
| trimethylsilyl | C[Si](C)(C)C1C=CC=CC1=O | C[Si](C)(C)C1C=CC=CC1O | -5.3 |